Computed conformers (gas phase, atoms numbered as in the SMILES, hydrogens last, ±0.1 kcal/mol)

O=[N+]([O-])c1cnc(O[C@@]23CCNC[C@@H]2CCC[C@H]2CCC[C@H]23)o1:

{"conformer": "1", "shape": "O1-N2-C4-C5 -179°; N6-C7-O8-C9 -3°; C7-O8-C9-C10 59°; O8 on C9 axial; C22 on C9 equatorial; C15 on C14 axial", "relative_energy_kcal_per_mol": 0.00}
{"conformer": "2", "shape": "O1-N2-C4-C5 -178°; N6-C7-O8-C9 130°; C7-O8-C9-C10 73°; O8 on C9 axial; C22 on C9 equatorial; C15 on C14 axial", "relative_energy_kcal_per_mol": 2.12}
{"conformer": "3", "shape": "O1-N2-C4-C5 180°; N6-C7-O8-C9 15°; C7-O8-C9-C10 -169°; O8 on C9 axial; C22 on C9 equatorial; C15 on C14 axial", "relative_energy_kcal_per_mol": 2.70}
{"conformer": "4", "shape": "O1-N2-C4-C5 -177°; N6-C7-O8-C9 137°; C7-O8-C9-C10 72°; O8 on C9 axial; C22 on C9 equatorial; C15 on C14 axial", "relative_energy_kcal_per_mol": 3.19}

O=[N+]([O-])c1cnc(O[C@@]23CCNC[C@H]2CCC[C@@H]2CCC[C@@H]23)o1:

{"conformer": "1", "shape": "O1-N2-C4-C5 180°; N6-C7-O8-C9 -2°; C7-O8-C9-C10 58°", "relative_energy_kcal_per_mol": 0.00}
{"conformer": "2", "shape": "O1-N2-C4-C5 1°; N6-C7-O8-C9 2°; C7-O8-C9-C10 60°; O8 on C9 axial; C22 on C9 equatorial; C15 on C14 equatorial", "relative_energy_kcal_per_mol": 0.26}
{"conformer": "3", "shape": "O1-N2-C4-C5 0°; N6-C7-O8-C9 -3°; C7-O8-C9-C10 58°", "relative_energy_kcal_per_mol": 0.81}
{"conformer": "4", "shape": "O1-N2-C4-C5 4°; N6-C7-O8-C9 161°; C7-O8-C9-C10 69°", "relative_energy_kcal_per_mol": 1.66}

O=[N+]([O-])c1cncn1CO:

{"conformer": "1", "shape": "O1-N2-C4-C5 172°; C7-N8-C9-O10 -107°; N8-C9-O10-H15 -76°; hydrogen bond O10-H···O1 2.10 Å", "relative_energy_kcal_per_mol": 0.00}
{"conformer": "2", "shape": "O1-N2-C4-C5 -176°; C7-N8-C9-O10 -9°; N8-C9-O10-H15 -84°", "relative_energy_kcal_per_mol": 4.04}
{"conformer": "3", "shape": "O1-N2-C4-C5 -9°; C7-N8-C9-O10 102°; N8-C9-O10-H15 -68°", "relative_energy_kcal_per_mol": 4.07}
{"conformer": "4", "shape": "O1-N2-C4-C5 -180°; C7-N8-C9-O10 0°; N8-C9-O10-H15 179°", "relative_energy_kcal_per_mol": 5.35}

O=[N+]([O-])c1cnn(CCc2cc(B(O)O)ccc2/C=N\O)n1:

{"conformer": "1", "shape": "O1-N2-C4-C5 -180°; N6-N7-C8-C9 -67°; N7-C8-C9-C10 -56°; C8-C9-C10-C11 91°; C11-C12-B13-O14 -5°", "relative_energy_kcal_per_mol": 0.00}
{"conformer": "2", "shape": "O1-N2-C4-C5 180°; N6-N7-C8-C9 55°; N7-C8-C9-C10 54°; C8-C9-C10-C11 51°; C11-C12-B13-O14 2°", "relative_energy_kcal_per_mol": 1.75}
{"conformer": "3", "shape": "O1-N2-C4-C5 3°; N6-N7-C8-C9 113°; N7-C8-C9-C10 -56°; C8-C9-C10-C11 98°; C11-C12-B13-O14 25°", "relative_energy_kcal_per_mol": 2.03}